## Vibrations (calculated, gas phase, harmonic)

### CN(C)c1ccc2ccccc2c1C(C)(C)CO, C16H21NO

Vibrational wavenumbers, cm⁻¹: 23, 73, 84, 114, 130, 163, 175, 184, 209, 216, 232, 256, 265, 288, 294, 305, 336, 358, 405, 417, 435, 452, 472, 506, 541, 554, 560, 611, 621, 663, 703, 715, 750, 766, 816, 819, 836, 864, 871, 888, 906, 958, 971, 975, 987, 1001, 1016, 1036, 1046, 1061, 1063, 1120, 1122, 1140, 1161, 1174, 1177, 1189, 1200, 1207, 1220, 1225, 1251, 1281, 1302, 1316, 1344, 1389, 1392, 1405, 1411, 1428, 1443, 1451, 1457, 1475, 1487, 1492, 1499, 1501, 1504, 1506, 1512, 1514, 1528, 1532, 1551, 1607, 1649, 1667, 2979, 2993, 3024, 3033, 3043, 3074, 3077, 3080, 3095, 3121, 3130, 3133, 3163, 3172, 3174, 3177, 3187, 3196, 3205, 3269, 3625
Zero-point energy: 9.222 eV
Entropy at 298.15 K (vibrations below 60 cm^-1 counted as 60): 538.2 J/(mol K)
Rotational constants (GHz): 0.669, 0.360, 0.263

### CS(=O)(=O)c1cccc(/C=C/c2ccncc2)c1, C14H13NO2S

Vibrational wavenumbers, cm⁻¹: 15, 27, 45, 58, 80, 109, 135, 193, 217, 222, 263, 272, 305, 315, 322, 383, 412, 429, 472, 492, 529, 537, 548, 596, 645, 677, 697, 708, 748, 777, 802, 824, 866, 871, 886, 925, 930, 943, 975, 977, 979, 991, 1003, 1004, 1008, 1013, 1090, 1107, 1109, 1118, 1184, 1187, 1224, 1235, 1243, 1270, 1292, 1334, 1344, 1347, 1351, 1373, 1380, 1445, 1459, 1462, 1464, 1510, 1532, 1599, 1620, 1641, 1645, 1690, 3060, 3157, 3164, 3166, 3174, 3175, 3176, 3179, 3192, 3200, 3201, 3206, 3214
Zero-point energy: 6.555 eV
Entropy at 298.15 K (vibrations below 60 cm^-1 counted as 60): 539.5 J/(mol K)
Rotational constants (GHz): 0.897, 0.148, 0.131

### CS(=O)(=O)c1cccc(/C=C\c2ccncc2)c1, C14H13NO2S

Vibrational wavenumbers, cm⁻¹: 24, 26, 41, 59, 95, 118, 152, 186, 220, 257, 260, 270, 310, 322, 384, 412, 429, 442, 454, 499, 528, 535, 550, 603, 675, 685, 697, 723, 750, 761, 780, 812, 819, 857, 889, 915, 944, 952, 975, 978, 983, 989, 1004, 1005, 1007, 1014, 1090, 1104, 1106, 1120, 1171, 1185, 1191, 1230, 1242, 1244, 1269, 1308, 1338, 1352, 1357, 1378, 1431, 1442, 1453, 1458, 1462, 1511, 1529, 1593, 1618, 1641, 1646, 1683, 3056, 3154, 3162, 3168, 3170, 3172, 3175, 3179, 3195, 3199, 3199, 3200, 3216
Zero-point energy: 6.558 eV
Entropy at 298.15 K (vibrations below 60 cm^-1 counted as 60): 530.0 J/(mol K)
Rotational constants (GHz): 0.534, 0.326, 0.239